Computed positions (Å) and forces (eV/Å, ±0.009), distorted molecules. Atoms in the order of the SMILES, hydrogens last

O/N=C\CCc1ccccc1

Energy above the relaxed shape: 0.37 eV

atom  x (Å)  y (Å)  z (Å)  Fx (eV/Å)  Fy (eV/Å)  Fz (eV/Å)
O1    3.28   1.40   0.53   0.00       0.01       0.00
N2    2.14   1.90   1.20   0.00       0.03       0.01
C3    1.34   0.96   1.52   0.12       0.04       -0.09
C4    1.54   -0.49  1.23   3.46       3.22       -3.78
C5    1.16   -0.85  -0.22  0.07       0.09       -0.09
C6    -0.28  -0.56  -0.52  -0.02      -0.02      0.02
C7    -1.28  -1.47  -0.17  0.01       0.01       0.00
C8    -2.62  -1.18  -0.40  0.01       -0.02      0.00
C9    -2.98  0.03   -0.99  0.01       0.02       -0.01
C10   -2.00  0.94   -1.34  -0.01      -0.02      0.01
C11   -0.66  0.65   -1.11  -0.02      0.00       0.00
H12   3.80   2.20   0.40   -0.01      -0.01      0.00
H13   0.45   1.31   2.01   -0.03      0.01       0.02
H14   1.00   -1.00  1.83   -3.62      -3.39      3.99
H15   2.58   -0.75  1.40   0.04       0.06       -0.07
H16   1.36   -1.91  -0.37  0.00       -0.02      0.00
H17   1.81   -0.29  -0.90  -0.01      -0.02      -0.01
H18   -1.00  -2.42  0.28   0.00       0.01       0.00
H19   -3.38  -1.90  -0.13  -0.01      -0.01      0.00
H20   -4.02  0.25   -1.17  -0.01      0.00       0.00
H21   -2.27  1.88   -1.80  0.00       0.01       0.00
H22   0.11   1.37   -1.38  0.01       0.01       0.00

C=CC/C=C\COO

Energy above the relaxed shape: 0.95 eV

atom  x (Å)  y (Å)  z (Å)  Fx (eV/Å)  Fy (eV/Å)  Fz (eV/Å)
C1    -2.25  1.13   -0.42  0.06       0.03       0.02
C2    -1.85  0.36   0.59   0.03       0.01       0.38
C3    -0.46  0.39   1.17   -0.26      0.53       3.16
C4    0.20   -0.94  1.00   -0.16      0.12       0.37
C5    1.31   -1.21  0.30   0.04       0.06       -0.03
C6    2.12   -0.21  -0.47  0.03       0.00       0.02
O7    1.80   -0.23  -1.86  0.00       -0.01      -0.01
O8    0.50   0.40   -1.98  -0.03      -0.02      0.03
H9    -3.26  1.06   -0.80  0.02       -0.03      -0.01
H10   -1.58  1.83   -0.89  -0.01      0.02       0.01
H11   -2.54  -0.35  1.03   0.02       0.00       -0.02
H12   0.11   1.18   0.70   0.00       0.08       0.28
H13   -0.55  0.68   2.56   0.26       -0.85      -4.15
H14   -0.31  -1.78  1.47   0.00       0.02       -0.03
H15   1.64   -2.24  0.23   -0.03      0.00       -0.01
H16   2.02   0.80   -0.09  0.00       0.01       0.01
H17   3.18   -0.48  -0.45  -0.01      0.00       0.00
H18   -0.09  -0.33  -1.76  0.01       0.02       -0.02

C=C(C)CNC(=O)CC(C)(C)C

Energy above the relaxed shape: 8.47 eV

atom  x (Å)  y (Å)  z (Å)  Fx (eV/Å)  Fy (eV/Å)  Fz (eV/Å)
C1    0.95   2.25   3.47   4.97       4.83       8.49
C2    0.17   1.68   2.67   -1.82      1.55       -4.60
C3    -0.31  2.62   1.54   -0.69      0.47       -1.58
C4    -0.12  0.28   2.68   4.35       -3.23      1.84
N5    0.46   -0.47  1.43   -4.21      4.52       10.52
C6    -0.37  -1.00  0.71   6.05       -4.77      -8.64
O7    -1.47  -1.07  0.90   -10.41     -0.86      1.08
C8    0.45   -1.68  -0.50  -12.80     3.86       -2.20
C9    -0.20  -1.12  -1.98  3.19       0.28       2.55
C10   0.96   -1.74  -3.02  -4.85      3.73       1.24
C11   -0.15  0.55   -1.91  7.99       -6.22      -2.61
C12   -1.60  -1.65  -2.31  0.14       5.42       4.35
H13   1.14   3.48   3.62   -0.61      -3.48      -1.10
H14   1.40   1.78   4.51   -1.04      0.58       -2.95
H15   0.10   3.77   1.67   -1.09      -3.11      -0.32
H16   0.05   2.19   0.51   -0.51      0.98       1.79
H17   -1.46  2.61   1.44   1.81       0.20       0.25
H18   0.39   -0.21  3.73   -1.30      1.23       -3.02
H19   -1.12  0.12   2.75   -2.93      -0.89      -0.16
H20   1.30   -0.24  1.35   8.84       1.69       -1.86
H21   1.34   -1.51  -0.41  10.19      1.76       0.56
H22   0.15   -2.60  -0.57  -0.93      -5.23      0.21
H23   0.54   -1.24  -3.87  0.54       -0.35      -1.37
H24   1.79   -1.21  -2.69  2.22       0.04       0.29
H25   0.84   -2.77  -3.03  0.49       -1.67      0.00
H26   1.06   0.74   -1.58  -3.42      -0.02      -1.03
H27   -0.26  0.60   -2.95  -0.47      1.96       -1.44
H28   -0.76  0.90   -1.25  -3.98      2.35       3.53
H29   -1.52  -2.61  -2.30  -0.03      -5.73      -0.22
H30   -1.94  -1.27  -3.21  -0.71      0.71       -1.82
H31   -2.29  -1.33  -1.43  1.01       -0.59      -1.78

C=C[C@H](S/C=C/Cl)[Si](C)(C)C

Energy above the relaxed shape: 1.13 eV

atom  x (Å)  y (Å)  z (Å)  Fx (eV/Å)  Fy (eV/Å)  Fz (eV/Å)
C1    1.64   -1.88  -1.22  -0.84      -2.20      1.34
C2    0.67   -1.52  -0.37  -0.99      -1.35      -1.42
C3    0.38   -0.15  0.07   0.14       0.09       1.02
S4    0.22   -0.16  1.89   0.59       0.19       0.49
C5    1.86   -0.67  2.36   -0.31      -0.99      -0.02
C6    2.49   -0.19  3.43   -0.43      2.02       0.66
Cl7   4.02   -0.86  4.00   -0.99      0.43       -0.30
Si8   -1.18  0.65   -0.66  1.40       1.11       -2.57
C9    -0.89  0.62   -2.61  -0.84      2.59       3.35
C10   -2.65  -0.28  -0.26  -2.20      0.41       1.93
C11   -1.28  2.43   -0.11  -0.21      0.20       2.55
H12   1.75   -2.95  -1.49  -0.18      1.09       0.01
H13   2.48   -1.27  -1.34  1.36       1.28       -0.77
H14   -0.09  -2.30  -0.16  0.43       0.77       0.10
H15   1.23   0.50   -0.15  0.07       0.22       -0.23
H16   2.20   -1.59  1.84   0.00       0.64       0.22
H17   2.10   0.78   3.95   1.03       -2.14      -0.82
H18   -1.77  1.10   -3.01  -0.05      -0.01      -0.47
H19   -0.01  1.21   -2.76  0.44       0.27       -0.48
H20   -0.77  -0.35  -2.88  0.31       -2.73      -1.17
H21   -2.67  -0.30  0.87   -0.36      -0.03      -1.02
H22   -2.55  -1.29  -0.57  -0.09      -1.10      -0.44
H23   -3.63  0.15   -0.63  1.28       -0.48      0.44
H24   -1.32  2.50   1.10   -0.15      -0.11      -2.74
H25   -2.12  3.00   -0.57  0.57       -0.43      0.43
H26   -0.33  2.90   -0.37  0.03       0.26       -0.12

NCC[C@H](O)N=O

Energy above the relaxed shape: 3.50 eV

atom  x (Å)  y (Å)  z (Å)  Fx (eV/Å)  Fy (eV/Å)  Fz (eV/Å)
N1    -0.63  0.93   -1.33  0.93       -4.61      -0.99
C2    0.64   0.84   -0.66  -3.36      -0.78      5.23
C3    0.80   -0.52  0.05   3.44       -2.90      -5.09
C4    -0.16  -1.06  0.95   -4.81      1.03       0.33
O5    -1.60  -1.14  0.41   3.40       -0.22      1.45
N6    -0.15  0.03   2.16   18.41      -13.24     -0.68
O7    -0.99  0.61   2.19   -18.91     13.48      1.13
H8    -0.51  0.32   -2.21  -0.72      1.56       1.55
H9    -0.82  1.83   -1.56  -0.77      3.08       -1.19
H10   0.71   1.61   0.17   -0.32      -0.50      -0.89
H11   1.43   0.98   -1.22  3.94       0.67       -3.01
H12   1.85   -0.63  0.42   -1.09      0.31       0.11
H13   0.88   -1.49  -0.89  -0.28      2.86       2.13
H14   0.03   -1.99  1.39   0.55       -1.38      0.52
H15   -1.59  -0.41  -0.20  -0.41      0.64       -0.59

C=C[C@H](O/C=C\Cl)[S@](C)=O

Energy above the relaxed shape: 3.61 eV

atom  x (Å)  y (Å)  z (Å)  Fx (eV/Å)  Fy (eV/Å)  Fz (eV/Å)
C1    0.91   2.21   -0.96  -0.98      -3.18      -0.19
C2    0.95   0.93   -1.16  8.93       0.36       -3.71
C3    0.18   -0.14  -0.85  1.34       -5.14      -5.30
O4    -0.85  0.25   -0.26  -8.55      -0.15      3.58
C5    -2.01  -0.59  -0.27  -2.01      0.86       3.07
C6    -3.05  -0.37  0.72   5.65       0.24       -3.56
Cl7   -2.87  0.71   2.03   -0.18      -0.10      -0.27
S8    1.05   -1.48  -0.01  -0.29      -2.76      1.01
C9    1.34   -0.66  1.49   2.03       4.35       2.18
O10   2.32   -1.88  -0.66  -0.19      0.83       -0.05
H11   1.65   2.84   -1.16  2.54       2.62       -0.72
H12   0.06   2.27   -0.47  -4.16      2.90       2.50
H13   1.95   0.52   -1.57  -1.46      0.60       0.21
H14   -0.05  -0.82  -1.87  0.41       1.66       1.91
H15   -2.10  -1.45  -1.01  0.42       1.56       0.89
H16   -3.80  -1.07  0.68   -2.05      -1.17      0.29
H17   0.45   -0.04  1.89   1.00       -1.66      -0.60
H18   1.94   -1.16  2.30   -1.27      -0.37      -0.97
H19   2.09   0.23   1.31   -1.18      -1.46      -0.25

C#CC[C@H]1O[C@@H]1CF

Energy above the relaxed shape: 0.34 eV

atom  x (Å)  y (Å)  z (Å)  Fx (eV/Å)  Fy (eV/Å)  Fz (eV/Å)
C1    -0.85  -2.96  -0.60  1.49       1.40       1.61
C2    -0.22  -2.22  0.17   -2.73      -2.77      -2.93
C3    0.38   -1.24  1.03   2.57       0.00       -0.97
C4    -0.09  0.13   0.74   -2.38      1.78       1.11
O5    0.72   1.20   1.24   0.10       -0.31      -0.61
C6    0.52   1.05   -0.19  2.20       -0.90      0.09
C7    -0.20  2.12   -0.87  -1.96      -0.11      -0.70
F8    0.58   3.17   -1.24  0.66       0.37       0.10
H9    -1.33  -3.67  -1.27  0.43       0.65       0.61
H10   1.48   -1.24  0.81   -0.80      -0.06      0.38
H11   0.27   -1.52  2.05   -0.25      0.02       0.97
H12   -1.16  0.35   0.97   0.70       -0.59      -0.22
H13   1.41   0.65   -0.70  -0.38      0.43       0.21
H14   -0.66  1.73   -1.81  0.17       0.09       0.57
H15   -1.00  2.49   -0.21  0.19       0.00       -0.22

FC(F)(F)OCCc1cccs1

Energy above the relaxed shape: 3.88 eV

atom  x (Å)  y (Å)  z (Å)  Fx (eV/Å)  Fy (eV/Å)  Fz (eV/Å)
F1    -1.31  1.90   3.06   3.17       3.19       1.85
C2    -2.18  1.10   2.63   -4.20      4.26       -1.83
F3    -2.12  0.08   3.28   -0.05      -6.03      3.65
F4    -3.40  1.69   2.83   0.27       -0.29      0.28
O5    -2.09  0.96   1.35   1.84       -1.56      -3.20
C6    -0.82  0.31   1.04   0.11       -0.20      -2.43
C7    -0.80  0.14   -0.46  -0.33      3.12       -4.19
C8    0.42   -0.37  -1.18  -0.68      -2.34      2.38
C9    1.47   0.24   -1.68  3.04       -7.33      0.70
C10   2.64   -0.80  -1.90  4.48       16.11      -4.28
C11   2.33   -1.93  -1.76  -2.73      -15.53     2.56
S12   0.71   -2.15  -1.07  0.25       0.83       -0.35
H13   -0.77  -0.73  1.36   0.10       0.34       1.21
H14   0.06   0.95   1.19   -0.57      -0.38      1.04
H15   -1.58  -0.39  -0.94  -1.20      -0.82      0.67
H16   -0.97  1.17   -1.00  0.31       -1.31      1.40
H17   1.56   1.16   -1.91  0.65       6.48       -1.30
H18   3.70   -0.43  -2.43  -2.93      -0.92      1.72
H19   2.98   -2.92  -1.87  -1.52      2.37       0.12